Computed deprotonation enthalpies (isolated molecules, 298.15 K, from a machine-learned potential, ±0.5 kcal/mol)

C#CCN(C)C

ion formed: atom, deprotonation enthalpy (kcal/mol)
[C-]#CCN(C)C: C, 376.8

CC(=O)Oc1cc(CN)[nH]n1

CC(=O)Oc1cc(CN)[n-]n1: N, 342.3
[CH2-]C(=O)Oc1cc(CN)[nH]n1: C, 365.7
CC(=O)Oc1cc(C[NH-])[nH]n1: N, 374.9